Enthalpies of isomers (calculated, isolated molecules, 298.15 K):

C10H12O (±0.5 kcal/mol):

isomer: relative enthalpy (kcal/mol)
- CC#C/C=C/C=C/C=C/CO: 75.4
- C=CCOc1cccc(C)c1: 27.2
- C=COCc1ccc(C)cc1: 26.1
- C[C@H]1CCC=C1c1ccco1: 24.9
- CCc1ccc(C(C)=O)cc1: 0.0

C11H17NO (±0.2 kcal/mol):

- C=C[C@H](N/C=C/C(C)=O)C1CCC1: 3.6
- C=C[C@H](N/C=C\C(C)=O)C1CCC1: 0.0

C5H8N2O5 (±0.5 kcal/mol):

- COCCC(=O)O/N=C/[N+](=O)[O-]: 82.6
- CC(=O)OCC(=O)CN[N+](=O)[O-]: 32.7
- COC(=O)CNC(=O)C[N+](=O)[O-]: 13.1
- NC(=O)[C@H](O)CC(=O)C[N+](=O)[O-]: 13.0
- CN(CC(=O)O)C(=O)C[N+](=O)[O-]: 12.2
- CC(=O)NCC(=O)OC[N+](=O)[O-]: 10.1
- CC(=O)NCOC(=O)C[N+](=O)[O-]: 9.9
- CC(=O)OCC(=O)NC[N+](=O)[O-]: 8.3
- COC(=O)CC(=O)NC[N+](=O)[O-]: 8.2
- CC(=O)OCNC(=O)C[N+](=O)[O-]: 7.4
- CN(C[N+](=O)[O-])C(=O)CC(=O)O: 7.0
- O=C(O)CCNC(=O)C[N+](=O)[O-]: 0.0

C6H5ClN4O3S (±0.2 kcal/mol):

- CSc1cnnc(/C(=N/O)[N+](=O)[O-])c1Cl: 1.4
- CSc1cnnc(/C(=N\O)[N+](=O)[O-])c1Cl: 0.0

C9H9NO5 (±0.7 kcal/mol):

- COC(=O)Cc1cccc(O[N+](=O)[O-])c1: 29.7
- O=C(CO)[C@H](O)c1ccc([N+](=O)[O-])cc1: 11.5
- COC(=O)c1cccc(OC[N+](=O)[O-])c1: 9.1
- COC(=O)c1cc(CO)ccc1[N+](=O)[O-]: 8.7
- O=C(OCc1ccccc1)[C@H](O)[N+](=O)[O-]: 4.1
- O=C(OC[N+](=O)[O-])c1cccc(CO)c1: 3.5
- O=C(OCc1ccccc1)OC[N+](=O)[O-]: 1.3
- COC(=O)OCc1ccc([N+](=O)[O-])cc1: 0.0

C12H13NO (±0.2 kcal/mol):

- Nc1ccc([C@@H]2C=C[C@H](O)C=C2)cc1: 0.2
- Nc1ccc([C@@H]2C=C[C@@H](O)C=C2)cc1: 0.0